**Effects of one substituent, calculated (gas phase, 298.15 K, machine-learned potential, ±0.5 kcal/mol)**

**Bond dissociation enthalpy**

substituent: molecule | product | bond dissociation enthalpy (kcal/mol)
2-thienyl: N#CC(O)(CCO)Cc1cccs1 | N#C[C](O)CCO + [CH2]c1cccs1 | 64.0
4-pyridyl: N#CC(O)(CCO)Cc1ccncc1 | N#C[C](O)CCO + [CH2]c1ccncc1 | 66.9
mercapto: N#CC(O)(CS)CCO | N#C[C](O)CCO + [CH2]S | 71.9
amino: N#CC(O)(CN)CCO | N#C[C](O)CCO + [CH2]N | 72.8
cyclobutyl: N#CC(O)(CCO)CC1CCC1 | N#C[C](O)CCO + [CH2]C1CCC1 | 77.6
H: CC(O)(C#N)CCO | [CH3] + N#C[C](O)CCO | 78.8

**Hydrolysis of the C(=O)-O bond with O**

substituent: molecule | product | reaction enthalpy (kcal/mol)
methylsulfinyl: CS(=O)COC(=O)Cc1ccc(N)cc1 | CS(=O)CO + Nc1ccc(CC(=O)O)cc1 | 0.8
formyl: Nc1ccc(CC(=O)OCC=O)cc1 | Nc1ccc(CC(=O)O)cc1 + O=CCO | 1.3
trifluoromethyl: Nc1ccc(CC(=O)OCC(F)(F)F)cc1 | Nc1ccc(CC(=O)O)cc1 + OCC(F)(F)F | 2.4
ethynyl: C#CCOC(=O)Cc1ccc(N)cc1 | C#CCO + Nc1ccc(CC(=O)O)cc1 | 3.5
H: COC(=O)Cc1ccc(N)cc1 | CO + Nc1ccc(CC(=O)O)cc1 | 5.1
dihydroxyboryl: Nc1ccc(CC(=O)OCB(O)O)cc1 | Nc1ccc(CC(=O)O)cc1 + OCB(O)O | 5.3

**Proton affinity**

substituent: molecule | product | proton affinity (kcal/mol)
nitrooxy: CC(C)(C)c1cccnc1O[N+](=O)[O-] | CC(C)(C)c1ccc[nH+]c1O[N+](=O)[O-] | 218.1
carboxy: CC(C)(C)c1cccnc1C(=O)O | CC(C)(C)c1ccc[nH+]c1C(=O)O | 221.7
chloro: CC(C)(C)c1cccnc1Cl | CC(C)(C)c1ccc[nH+]c1Cl | 221.8
acetyl: CC(=O)c1ncccc1C(C)(C)C | CC(=O)c1[nH+]cccc1C(C)(C)C | 222.4
mercapto: CC(C)(C)c1cccnc1S | CC(C)(C)c1ccc[nH+]c1S | 223.8
carbamoyl: CC(C)(C)c1cccnc1C(N)=O | CC(C)(C)c1ccc[nH+]c1C(N)=O | 224.0
methylthio: CSc1ncccc1C(C)(C)C | CSc1[nH+]cccc1C(C)(C)C | 227.8
ethynyl: C#Cc1ncccc1C(C)(C)C | C#Cc1[nH+]cccc1C(C)(C)C | 228.4
H: CC(C)(C)c1cccnc1 | CC(C)(C)c1ccc[nH+]c1 | 228.4
dimethylamino: CN(C)c1ncccc1C(C)(C)C | CN(C)c1[nH+]cccc1C(C)(C)C | 229.2
dimethylphosphoryl: CC(C)(C)c1cccnc1P(C)(C)=O | CC(C)(C)c1ccc[nH+]c1P(C)(C)=O | 229.3
methyl: Cc1ncccc1C(C)(C)C | Cc1[nH+]cccc1C(C)(C)C | 231.8
ethyl: CCc1ncccc1C(C)(C)C | CCc1[nH+]cccc1C(C)(C)C | 232.6
phenyl: CC(C)(C)c1cccnc1-c1ccccc1 | CC(C)(C)c1ccc[nH+]c1-c1ccccc1 | 234.7